# Tautomers, calculated (isolated molecules, 298.15 K, from a machine-learned potential, ±0.3 kcal/mol)

| tautomer A | tautomer B | ΔH (A to B) (kcal/mol) | ΔG (A to B) (kcal/mol) |
| --- | --- | --- | --- |
| N=C(O)c1ccoc1 | NC(=O)c1ccoc1 | -10.5 | -11.0 |
| O=C1CSCC1=S | Oc1cscc1S | -14.1 | -13.6 |
| O=C1CSC=C1S | Oc1cscc1S | 0.0 | 0.3 |
| OC1=CSCC1=S | Oc1cscc1S | -5.5 | -5.7 |
| CC1COC(=C(N)O)C1 | CC1COC(C(N)=O)C1 | -25.6 | -25.5 |
| CC1COC(C(=N)O)C1 | CC1COC(C(N)=O)C1 | -12.5 | -12.9 |